# Calculated length of the C-C bond by substituent (isolated molecules)

substituent	molecule	length of the C-C bond (Å)
difluoromethyl	C=C=CCC(F)F	1.503
2-furyl	C=C=CCc1ccco1	1.504
2-oxopropyl	C=C=CCCC(C)=O	1.505
cyclopropyl	C=C=CCC1CC1	1.505
dihydroxyboryl	C=C=CCB(O)O	1.507
acetamido	C=C=CCNC(C)=O	1.507
propynyl	C=C=CCC#CC	1.511
amino	C=C=CCN	1.514